Geometry and vibrations, calculated (isolated molecules, Å, at the energy minimum):

CNc1ccnc(S(=O)(=O)[C@H]2C[C@H](C(=O)OC)CNCN2)n1, C12H19N5O4S:

41
CNc1ccnc(S(=O)(=O)[C@H]2C[C@H](C(=O)OC)CNCN2)n1
N 1.433 1.210 -1.274
H -1.811 -0.801 2.713
H -3.628 1.964 -0.269
N -2.129 1.194 2.294
N -3.287 1.075 0.066
H 4.292 -0.144 -1.683
C 0.436 -3.802 1.772
C 0.286 1.290 -1.930
C -0.474 -0.298 1.096
C 0.396 -1.504 1.350
H -0.495 0.271 3.169
O -1.813 2.911 -1.928
C 2.414 0.547 -1.902
H -0.824 -1.007 -0.904
H 3.149 0.323 0.785
H -3.670 -0.043 1.787
N 3.595 0.445 -1.269
H 4.822 0.753 0.363
C -3.327 0.960 1.525
H 0.989 -3.684 2.700
H 2.974 -0.549 -3.703
C -1.406 -0.563 -0.094
O -0.331 -2.625 1.498
H 0.711 -0.276 -4.699
H 3.524 1.946 0.184
O 1.601 -1.490 1.434
H 1.137 -3.993 0.964
H -4.101 1.659 1.840
C 0.946 0.139 -3.728
C 2.194 -0.013 -3.182
H -2.460 0.374 -1.696
C 3.777 0.893 0.102
H -0.284 -4.608 1.854
H -2.160 -1.303 0.183
N -0.056 0.797 -3.105
O -0.545 2.643 0.179
C -1.229 0.064 2.389
H -1.645 2.024 1.978
H 0.215 0.509 0.859
S -1.068 2.075 -1.032
C -2.148 0.635 -0.682

Harmonic vibrations (cm^-1): 21, 25, 49, 55, 78, 101, 116, 125, 130, 134, 141, 158, 187, 192, 214, 217, 236, 244, 254, 286, 301, 327, 345, 359, 378, 393, 444, 452, 464, 487, 509, 531, 584, 606, 618, 642, 693, 715, 732, 747, 762, 787, 790, 837, 854, 888, 896, 922, 935, 991, 1001, 1008, 1054, 1061, 1076, 1094, 1111, 1121, 1125, 1156, 1167, 1179, 1186, 1193, 1200, 1219, 1237, 1270, 1271, 1274, 1293, 1306, 1326, 1350, 1362, 1366, 1370, 1377, 1398, 1401, 1422, 1425, 1458, 1478, 1485, 1486, 1493, 1494, 1496, 1508, 1508, 1515, 1526, 1536, 1555, 1607, 1651, 1778, 3035, 3038, 3040, 3050, 3055, 3065, 3083, 3086, 3092, 3121, 3135, 3146, 3156, 3179, 3186, 3205, 3537, 3568, 3670
Zero-point energy: 209.3 kcal/mol
Entropy at 298.15 K (vibrations below 60 cm^-1 counted as 60): 639.1 J/(mol K)
Rotational constants (GHz): 0.305, 0.273, 0.182

CNc1ccnc(S)c1, C6H8N2S:

17
CNc1ccnc(S)c1
H -2.736 -2.335 0.348
H 0.751 -0.219 2.470
H -2.643 -0.882 -0.639
H -1.492 -2.201 -0.906
N 1.914 1.574 -0.140
S 1.127 1.865 -2.659
H 2.535 1.346 1.806
C -0.050 0.318 -0.773
C 1.786 1.041 1.086
H -1.047 -1.590 1.694
C 1.000 1.200 -1.029
C 0.793 0.164 1.460
C -2.051 -1.651 -0.144
H 2.219 2.582 -2.378
H -0.745 0.065 -1.559
C -0.169 -0.218 0.509
N -1.191 -1.060 0.854

Harmonic vibrations (cm^-1): 104, 151, 170, 202, 237, 258, 297, 371, 425, 450, 461, 582, 621, 728, 739, 817, 841, 882, 934, 981, 997, 1098, 1109, 1151, 1159, 1185, 1274, 1312, 1348, 1427, 1472, 1491, 1498, 1527, 1545, 1616, 1649, 2721, 3013, 3087, 3146, 3174, 3195, 3212, 3653
Zero-point energy: 83.4 kcal/mol
Entropy at 298.15 K (vibrations below 60 cm^-1 counted as 60): 385.7 J/(mol K)
Rotational constants (GHz): 2.331, 0.978, 0.693

CNc1ccnc(S)c1NC(=O)[C@]12CC[C@H]1[C@@H](B(O)O)NC[C@H]2Cl, C14H20BClN4O3S:

44
CNc1ccnc(S)c1NC(=O)[C@]12CC[C@H]1[C@@H](B(O)O)NC[C@H]2Cl
O -2.957 -2.660 -3.029
C 1.551 5.302 0.435
N 1.025 1.238 0.018
C 1.326 -1.460 -1.096
C -0.447 3.251 3.552
O -1.127 0.798 0.593
H 0.067 -3.988 -1.002
H -1.991 -5.199 -1.442
H 1.799 -2.385 -0.773
N 0.073 2.570 2.386
H 1.370 1.729 -2.407
C 0.892 4.658 1.463
C -0.005 -1.849 1.128
H 1.769 6.359 0.513
C 1.066 2.643 0.187
C 0.637 3.281 1.369
H 0.344 -0.841 -2.978
H -0.927 -1.512 1.597
N 1.942 4.713 -0.698
H 2.123 -0.741 -1.277
H -1.216 3.988 3.305
H 0.994 -3.751 0.955
C 0.313 -1.648 -2.249
H -2.322 -2.574 -0.124
H 0.357 3.755 4.088
C -0.035 0.417 0.183
S 2.291 2.695 -2.307
H -0.551 -3.808 1.779
H -0.477 1.783 2.067
N -0.659 -3.799 -0.322
O -2.465 -4.808 -2.185
H -0.878 2.507 4.215
C -1.573 -2.798 -0.896
C -0.862 -1.499 -1.253
B -2.369 -3.456 -2.099
H 1.875 0.823 -0.328
Cl 1.291 -1.445 2.305
C 0.165 -1.050 -0.153
H -1.592 -0.733 -1.508
C -0.025 -3.370 0.930
H 0.593 5.213 2.338
H 0.370 -2.593 -2.790
C 1.684 3.412 -0.803
H -3.438 -3.168 -3.686

Harmonic vibrations (cm^-1): 8, 26, 41, 60, 67, 72, 90, 102, 105, 129, 138, 160, 177, 190, 194, 226, 233, 238, 250, 260, 279, 309, 324, 327, 356, 398, 411, 413, 445, 474, 482, 513, 531, 545, 559, 582, 598, 616, 618, 648, 662, 708, 722, 726, 756, 758, 765, 808, 828, 829, 848, 861, 883, 899, 926, 945, 960, 963, 970, 980, 1017, 1027, 1036, 1057, 1069, 1099, 1101, 1114, 1126, 1151, 1154, 1161, 1173, 1204, 1214, 1226, 1238, 1248, 1259, 1268, 1272, 1282, 1291, 1304, 1318, 1335, 1356, 1374, 1381, 1384, 1414, 1418, 1454, 1467, 1480, 1494, 1502, 1504, 1505, 1514, 1522, 1554, 1568, 1611, 1645, 1707, 2698, 2996, 3008, 3049, 3055, 3069, 3088, 3096, 3102, 3110, 3113, 3123, 3144, 3179, 3224, 3510, 3514, 3605, 3765, 3852
Zero-point energy: 220.0 kcal/mol
Entropy at 298.15 K (vibrations below 60 cm^-1 counted as 60): 674.9 J/(mol K)
Rotational constants (GHz): 0.346, 0.122, 0.106

CNc1ccnc([N+](=O)[O-])n1, C5H6N4O2:

17
CNc1ccnc([N+](=O)[O-])n1
H 1.918 1.372 -1.225
N 1.582 0.856 -0.435
H 3.366 1.211 0.541
C -1.716 -0.094 -1.603
H 1.941 1.254 1.597
N -2.197 -0.729 -0.511
N -1.816 -1.483 1.686
C 2.406 0.750 0.752
C -0.464 0.462 -1.654
H -0.107 0.967 -2.539
C 0.341 0.342 -0.499
H -2.382 -0.043 -2.453
O -2.864 -1.095 2.169
H 2.557 -0.293 1.021
O -1.120 -2.396 2.096
C -1.336 -0.774 0.471
N -0.109 -0.306 0.584

Harmonic vibrations (cm^-1): 24, 66, 118, 135, 149, 211, 277, 338, 379, 386, 461, 489, 612, 691, 717, 759, 807, 834, 840, 969, 997, 1003, 1106, 1120, 1163, 1174, 1238, 1280, 1370, 1406, 1429, 1461, 1488, 1489, 1525, 1574, 1614, 1615, 1666, 3056, 3126, 3160, 3194, 3212, 3682
Zero-point energy: 77.8 kcal/mol
Entropy at 298.15 K (vibrations below 60 cm^-1 counted as 60): 416.0 J/(mol K)
Rotational constants (GHz): 1.855, 0.876, 0.634

CNc1ccnc2c(C[C@H](Br)CN)cc3c(C(C)C)noc3c12, C17H21BrN4O:

44
CNc1ccnc2c(C[C@H](Br)CN)cc3c(C(C)C)noc3c12
H -0.430 4.053 2.837
H -0.132 -1.588 -3.697
C -0.220 -0.839 -0.821
H -2.780 -1.049 1.220
N -1.489 0.945 2.093
H 0.397 5.736 1.383
C 0.679 0.118 -1.349
N 2.210 1.342 -2.480
H -0.910 -1.441 2.855
C -1.854 -1.547 0.926
C 0.275 2.957 1.117
C 1.323 5.164 1.311
H -3.122 -2.407 3.234
H -3.396 -3.857 1.373
C -1.332 2.113 2.693
H 1.717 5.018 2.319
C 0.131 1.706 0.446
H -0.345 -1.804 -1.292
C -0.759 0.733 0.968
C 2.487 -2.089 -2.859
N -2.892 -4.182 2.186
H 0.897 -1.885 -5.097
H 0.252 -0.267 -4.801
H -1.921 2.265 3.590
C 0.651 -1.159 -4.323
C -1.300 -2.201 2.184
C 1.896 -0.834 -3.499
H 3.387 -1.854 -2.294
C 0.827 1.333 -0.724
H -1.847 -3.461 3.823
C -0.923 -0.542 0.314
N 1.111 3.907 0.638
C -0.484 3.137 2.269
C -2.313 -3.071 2.919
C 1.589 0.193 -2.455
H 1.659 3.692 -0.175
Br 0.270 -3.294 1.725
H 1.776 -2.558 -2.179
H -2.092 -2.316 0.190
H 2.744 -2.815 -3.630
H 2.645 -0.387 -4.155
H 2.041 5.744 0.740
H -2.158 -4.797 1.857
O 1.733 2.090 -1.379

Harmonic vibrations (cm^-1): 21, 32, 43, 47, 66, 76, 101, 104, 118, 136, 160, 170, 181, 209, 219, 225, 233, 245, 266, 276, 306, 325, 333, 337, 358, 393, 416, 424, 455, 477, 501, 508, 518, 542, 562, 624, 637, 657, 675, 686, 714, 762, 797, 815, 825, 832, 859, 870, 884, 897, 921, 925, 931, 937, 962, 970, 979, 983, 1065, 1072, 1092, 1113, 1130, 1137, 1141, 1160, 1165, 1181, 1196, 1216, 1233, 1243, 1260, 1268, 1303, 1326, 1347, 1354, 1359, 1371, 1375, 1391, 1406, 1407, 1415, 1425, 1430, 1455, 1466, 1477, 1486, 1492, 1494, 1497, 1498, 1508, 1518, 1525, 1544, 1559, 1606, 1632, 1646, 1666, 1672, 3021, 3037, 3038, 3040, 3041, 3062, 3077, 3093, 3099, 3114, 3119, 3123, 3125, 3129, 3150, 3158, 3194, 3221, 3502, 3591, 3644
Zero-point energy: 227.9 kcal/mol
Entropy at 298.15 K (vibrations below 60 cm^-1 counted as 60): 659.2 J/(mol K)
Rotational constants (GHz): 0.249, 0.165, 0.111